**Computed isomers (isolated molecules, 298.15 K)**

C14H20N2O2S (±0.3 kcal/mol):

isomer                                             enthalpy above the lowest of these (kcal/mol)
C[C@@H]1C[C@@H](CO)S[C@@H](C)[C@H]1NC(=O)c1cccnc1  2.6
C[C@@H]1C[C@H](CO)S[C@@H](C)[C@@H]1NC(=O)c1cccnc1  2.3
C[C@@H]1C[C@@H](CO)S[C@H](C)[C@@H]1NC(=O)c1cccnc1  0.0

C9H11NO3 (±0.6 kcal/mol):

isomer                      enthalpy above the lowest of these (kcal/mol)
COCc1cccnc1C(=O)OC          27.8
COC(=O)c1cccnc1CCO          13.1
CC(=O)Cc1ccc(OC(C)=O)[nH]1  12.3
COC(=O)c1ccc(CC(C)=O)[nH]1  6.8
O=C(O)Cc1cccnc1CCO          1.8
CC(=O)Cc1ccc(CC(=O)O)[nH]1  0.0

C7H15O6PS (±0.2 kcal/mol):

isomer                                    enthalpy above the lowest of these (kcal/mol)
COP(=O)(OC)[C@@H]1C[C@@H](S(C)(=O)=O)CO1  0.9
COP(=O)(OC)[C@@H]1C[C@H](S(C)(=O)=O)CO1   0.0

C12H15FN4O4S2 (±0.3 kcal/mol):

isomer                                                  enthalpy above the lowest of these (kcal/mol)
CS(=O)(=O)c1ncncc1C(=O)N[C@@]12N[C@H](F)C[C@H]1COCS2    6.5
CS(=O)(=O)c1ncncc1C(=O)N[C@@]12N[C@@H](F)C[C@H]1COCS2   3.9
CS(=O)(=O)c1ncncc1C(=O)N[C@@]12N[C@@H](F)C[C@@H]1COCS2  1.8
CS(=O)(=O)c1ncncc1C(=O)N[C@@]12N[C@H](F)C[C@@H]1COCS2   0.0